Interaction energies (calculated, gas phase, molecules kept rigid in the shapes that they have in contact, zero with the same shapes far apart, machine-learned potential, ±0.004 eV):

**ClN1C=CCC1 and formaldehyde, C=O, Cl···C**

{"distance_angstrom": 3.14, "energy_ev": -0.088}
{"distance_angstrom": 3.34, "energy_ev": -0.149}
{"distance_angstrom": 3.54, "energy_ev": -0.163}
{"distance_angstrom": 3.74, "energy_ev": -0.155}
{"distance_angstrom": 3.94, "energy_ev": -0.137}
{"distance_angstrom": 4.24, "energy_ev": -0.109}
{"distance_angstrom": 4.54, "energy_ev": -0.083}
{"distance_angstrom": 5.04, "energy_ev": -0.052}
{"distance_angstrom": 5.54, "energy_ev": -0.034}
{"distance_angstrom": 6.54, "energy_ev": -0.015}
{"distance_angstrom": 7.54, "energy_ev": -0.008}
{"distance_angstrom": 9.54, "energy_ev": -0.003}

**COC[C@@H]1CS1 and acetic acid, CC(=O)O, O···H**

{"distance_angstrom": 1.34, "energy_ev": -0.083}
{"distance_angstrom": 1.54, "energy_ev": -0.380}
{"distance_angstrom": 1.74, "energy_ev": -0.441}
{"distance_angstrom": 1.94, "energy_ev": -0.410}
{"distance_angstrom": 2.14, "energy_ev": -0.350}
{"distance_angstrom": 2.44, "energy_ev": -0.256}
{"distance_angstrom": 2.74, "energy_ev": -0.181}
{"distance_angstrom": 3.24, "energy_ev": -0.100}
{"distance_angstrom": 3.74, "energy_ev": -0.056}
{"distance_angstrom": 4.74, "energy_ev": -0.018}
{"distance_angstrom": 5.74, "energy_ev": -0.006}
{"distance_angstrom": 7.74, "energy_ev": -0.001}

**N[C@@H](O)CO and bromomethane, CBr, H···Br**

{"distance_angstrom": 2.40, "energy_ev": -0.111}
{"distance_angstrom": 2.60, "energy_ev": -0.192}
{"distance_angstrom": 2.80, "energy_ev": -0.211}
{"distance_angstrom": 3.00, "energy_ev": -0.200}
{"distance_angstrom": 3.20, "energy_ev": -0.177}
{"distance_angstrom": 3.50, "energy_ev": -0.138}
{"distance_angstrom": 3.80, "energy_ev": -0.105}
{"distance_angstrom": 4.30, "energy_ev": -0.065}
{"distance_angstrom": 4.80, "energy_ev": -0.042}
{"distance_angstrom": 5.80, "energy_ev": -0.019}
{"distance_angstrom": 6.80, "energy_ev": -0.010}
{"distance_angstrom": 8.80, "energy_ev": -0.004}

**fluoride, [F-] and benzene, c1ccccc1, F···H**

{"distance_angstrom": 1.25, "energy_ev": -0.309}
{"distance_angstrom": 1.45, "energy_ev": -0.629}
{"distance_angstrom": 1.65, "energy_ev": -0.698}
{"distance_angstrom": 1.85, "energy_ev": -0.662}
{"distance_angstrom": 2.05, "energy_ev": -0.589}
{"distance_angstrom": 2.35, "energy_ev": -0.470}
{"distance_angstrom": 2.65, "energy_ev": -0.370}
{"distance_angstrom": 3.15, "energy_ev": -0.249}
{"distance_angstrom": 3.65, "energy_ev": -0.174}
{"distance_angstrom": 4.65, "energy_ev": -0.089}
{"distance_angstrom": 5.65, "energy_ev": -0.049}
{"distance_angstrom": 7.65, "energy_ev": -0.019}

**CSBCC=O and fluoromethane, CF, S···C**

{"distance_angstrom": 3.45, "energy_ev": -0.082}
{"distance_angstrom": 3.65, "energy_ev": -0.137}
{"distance_angstrom": 3.85, "energy_ev": -0.149}
{"distance_angstrom": 4.05, "energy_ev": -0.142}
{"distance_angstrom": 4.25, "energy_ev": -0.127}
{"distance_angstrom": 4.55, "energy_ev": -0.101}
{"distance_angstrom": 4.85, "energy_ev": -0.079}
{"distance_angstrom": 5.35, "energy_ev": -0.051}
{"distance_angstrom": 5.85, "energy_ev": -0.034}
{"distance_angstrom": 6.85, "energy_ev": -0.018}
{"distance_angstrom": 7.85, "energy_ev": -0.010}
{"distance_angstrom": 9.85, "energy_ev": -0.004}

**CC(=N)[N+](=O)[O-] and fluoroform, FC(F)F, O···C**

{"distance_angstrom": 2.65, "energy_ev": -0.046}
{"distance_angstrom": 2.85, "energy_ev": -0.144}
{"distance_angstrom": 3.05, "energy_ev": -0.165}
{"distance_angstrom": 3.25, "energy_ev": -0.154}
{"distance_angstrom": 3.45, "energy_ev": -0.133}
{"distance_angstrom": 3.75, "energy_ev": -0.100}
{"distance_angstrom": 4.05, "energy_ev": -0.073}
{"distance_angstrom": 4.55, "energy_ev": -0.044}
{"distance_angstrom": 5.05, "energy_ev": -0.027}
{"distance_angstrom": 6.05, "energy_ev": -0.012}
{"distance_angstrom": 7.05, "energy_ev": -0.007}
{"distance_angstrom": 9.05, "energy_ev": -0.003}